## Computed conformers (gas phase, atoms numbered as in the SMILES, hydrogens last, ±0.4 kJ/mol)

### CC/C=C\CCN

conformer,shape,energy above the lowest (kJ/mol)
1,C1-C2-C3-C4 119°; C3-C4-C5-C6 -108°; C4-C5-C6-N7 65°; C5-C6-N7-H19 -180°,0.00
2,C1-C2-C3-C4 108°; C3-C4-C5-C6 107°; C4-C5-C6-N7 -66°; C5-C6-N7-H19 60°,0.78
3,C1-C2-C3-C4 106°; C3-C4-C5-C6 106°; C4-C5-C6-N7 177°; C5-C6-N7-H19 -58°,5.09
4,C1-C2-C3-C4 107°; C3-C4-C5-C6 106°; C4-C5-C6-N7 177°; C5-C6-N7-H19 178°,5.26
5,C1-C2-C3-C4 108°; C3-C4-C5-C6 105°; C4-C5-C6-N7 175°; C5-C6-N7-H19 64°,5.33

### COCN(C)/C=C/[SiH3]

conformer,shape,energy above the lowest (kJ/mol)
1,C1-O2-C3-N4 66°; O2-C3-N4-C5 62°; C3-N4-C6-C7 163°,0.00
2,C1-O2-C3-N4 -178°; O2-C3-N4-C5 68°; C3-N4-C6-C7 158°,5.85
3,C1-O2-C3-N4 -64°; O2-C3-N4-C5 95°; C3-N4-C6-C7 168°,6.33

### COCN(C)/C=C\[SiH3]

conformer,shape,energy above the lowest (kJ/mol)
1,C1-O2-C3-N4 -66°; O2-C3-N4-C5 -61°; C3-N4-C6-C7 -164°,0.00
2,C1-O2-C3-N4 -175°; O2-C3-N4-C5 69°; C3-N4-C6-C7 162°,5.92

### O=C(O)C/C=N\CCCl

conformer,shape,energy above the lowest (kJ/mol)
1,O1-C2-O3-H10 0°; O1-C2-C4-C5 -1°; C2-C4-C5-N6 -180°; C5-N6-C7-C8 113°; N6-C7-C8-Cl9 -70°,0.00
2,O1-C2-O3-H10 0°; O1-C2-C4-C5 -1°; C2-C4-C5-N6 -177°; C5-N6-C7-C8 -179°; N6-C7-C8-Cl9 -179°,1.38
3,O1-C2-O3-H10 -1°; O1-C2-C4-C5 146°; C2-C4-C5-N6 -115°; C5-N6-C7-C8 105°; N6-C7-C8-Cl9 -70°,4.41
4,O1-C2-O3-H10 1°; O1-C2-C4-C5 -112°; C2-C4-C5-N6 112°; C5-N6-C7-C8 -176°; N6-C7-C8-Cl9 -180°,5.44